# Calculated heats of reaction (isolated molecules, 298.15 K, from a machine-learned potential, ±3 kJ/mol)

reaction: reaction enthalpy (kJ/mol)
- COC(=O)C(=O)C1CO1 + C (methane) -> CC(=O)C1CO1 (acetyloxirane) + COC=O (methyl formate): -4
- COC(=O)C(=O)C1CO1 + NO (hydroxylamine) -> COC(=O)C(=NO)C1CO1 + O (water): -48
- COC(=O)C(=O)C1CO1 + ClCl (chlorine) -> COC(=O)C(=O)C1OC1Cl + Cl (hydrogen chloride): -119
- COC(=O)C(=O)C1CO1 + O (water) -> COC(=O)C(=O)C(O)CO: -101
- COC(=O)C(=O)C=O + CO (methanol) -> COC(=O)C(=O)C(O)OC: -75
- COC(=O)C(=O)C=O + [H][H] (hydrogen) -> COC(=O)C(=O)CO: -114
- COC(=O)C(=O)C=O + O (water) -> COC(=O)C(O)(O)C=O: -65
- COC(=O)C(=O)C=O + C#N (hydrogen cyanide) -> COC(=O)C(=O)C(O)C#N: -77
- COC(=O)C(=O)CCO + ClCl (chlorine) -> COC(=O)C(=O)CC(O)Cl + Cl (hydrogen chloride): -137
- COC(=O)C(=O)CCO -> COC(=O)C(=O)CC=O + [H][H] (hydrogen): 85
- COC(=O)C(=O)CCO + O (water) -> CO (methanol) + O=C(O)C(=O)CCO: 15
- COC(=O)C(=O)CCO + CN (methylamine) -> CN=C(CCO)C(=O)OC + O (water): -18